Conformers (computed, gas phase, atoms numbered as in the SMILES, hydrogens last, from a machine-learned potential, ±0.4 kJ/mol)

**CCc1nc(CN)cs1**

conformer: shape, ΔE (kJ/mol)
1: C1-C2-C3-N4 -85°; N4-C5-C6-N7 59°; C5-C6-N7-H17 -57°, 0.0
2: C1-C2-C3-N4 -90°; N4-C5-C6-N7 -168°; C5-C6-N7-H17 71°, 2.0
3: C1-C2-C3-N4 76°; N4-C5-C6-N7 -58°; C5-C6-N7-H17 55°, 3.6
4: C1-C2-C3-N4 86°; N4-C5-C6-N7 59°; C5-C6-N7-H17 -172°, 3.8

**CC(C)(CC=O)[C@@]1(Cl)CCN[C@@H]([Si](C)(C)C)C1**

1: C1-C2-C4-C5 68°; C2-C4-C5-O6 126°; C1-C2-C7-Cl8 -49°; N11-C12-Si13-C14 -52°; C2 on C7 equatorial; Cl8 on C7 axial; Si13 on C12 equatorial, 0.0
2: C1-C2-C4-C5 63°; C2-C4-C5-O6 -2°; C1-C2-C7-Cl8 67°; N11-C12-Si13-C14 174°; C2 on C7 equatorial; Cl8 on C7 axial; Si13 on C12 equatorial, 3.0
3: C1-C2-C4-C5 -62°; C2-C4-C5-O6 1°; C1-C2-C7-Cl8 -67°; N11-C12-Si13-C14 -67°; C2 on C7 equatorial; Cl8 on C7 axial; Si13 on C12 equatorial, 3.0
4: C1-C2-C4-C5 63°; C2-C4-C5-O6 -91°; C1-C2-C7-Cl8 -51°; N11-C12-Si13-C14 -52°; C2 on C7 equatorial; Cl8 on C7 axial; Si13 on C12 equatorial, 4.8
5: C1-C2-C4-C5 -46°; C2-C4-C5-O6 -94°; C1-C2-C7-Cl8 -171°; N11-C12-Si13-C14 51°; C2 on C7 equatorial; Cl8 on C7 axial; Si13 on C12 equatorial, 5.3

**CC(C)(CC=O)[C@@]1(Cl)CCN[C@H]([Si](C)(C)C)C1**

1: C1-C2-C4-C5 63°; C2-C4-C5-O6 -3°; C1-C2-C7-Cl8 68°; N11-C12-Si13-C14 -172°, 0.0
2: C1-C2-C4-C5 -56°; C2-C4-C5-O6 -4°; C1-C2-C7-Cl8 -53°; N11-C12-Si13-C14 67°, 0.5
3: C1-C2-C4-C5 66°; C2-C4-C5-O6 127°; C1-C2-C7-Cl8 -50°; N11-C12-Si13-C14 -55°, 0.6
4: C1-C2-C4-C5 62°; C2-C4-C5-O6 -3°; C1-C2-C7-Cl8 67°; N11-C12-Si13-C14 79°; C2 on C7 equatorial; Cl8 on C7 axial; Si13 on C12 axial, 1.6
5: C1-C2-C4-C5 -66°; C2-C4-C5-O6 -129°; C1-C2-C7-Cl8 51°; N11-C12-Si13-C14 -36°; C2 on C7 equatorial; Cl8 on C7 axial; Si13 on C12 axial, 2.7

**CS(=O)(=O)[C@@H](Sc1occc1[C@@H](C#N)NN)c1cc(F)nnn1**

1: C1-S2-C5-S6 -61°; S2-C5-S6-C7 -88°; C5-S6-C7-O8 -77°; C10-C11-C12-C13 -67°; C11-C12-N15-N16 173°; hydrogen bond N15-H···O4 2.29 Å, 0.0
2: C1-S2-C5-S6 70°; S2-C5-S6-C7 -155°; C5-S6-C7-O8 89°; C10-C11-C12-C13 53°; C11-C12-N15-N16 -177°, 6.2
3: C1-S2-C5-S6 -52°; S2-C5-S6-C7 -70°; C5-S6-C7-O8 124°; C10-C11-C12-C13 146°; C11-C12-N15-N16 159°, 7.3
4: C1-S2-C5-S6 -61°; S2-C5-S6-C7 160°; C5-S6-C7-O8 72°; C10-C11-C12-C13 -16°; C11-C12-N15-N16 179°, 10.1
5: C1-S2-C5-S6 62°; S2-C5-S6-C7 -119°; C5-S6-C7-O8 87°; C10-C11-C12-C13 -12°; C11-C12-N15-N16 -71°, 12.3

**CS(=O)(=O)[C@@H](Sc1occc1[C@H](C#N)NN)c1cc(F)nnn1**

1: C1-S2-C5-S6 -57°; S2-C5-S6-C7 -88°; C5-S6-C7-O8 -76°; C10-C11-C12-C13 -172°; C11-C12-N15-N16 -175°; hydrogen bond N15-H···O4 2.12 Å, 0.0
2: C1-S2-C5-S6 171°; S2-C5-S6-C7 -87°; C5-S6-C7-O8 116°; C10-C11-C12-C13 35°; C11-C12-N15-N16 -177°, 5.3
3: C1-S2-C5-S6 -52°; S2-C5-S6-C7 -76°; C5-S6-C7-O8 105°; C10-C11-C12-C13 23°; C11-C12-N15-N16 177°, 6.4
4: C1-S2-C5-S6 -51°; S2-C5-S6-C7 -80°; C5-S6-C7-O8 97°; C10-C11-C12-C13 -124°; C11-C12-N15-N16 -60°, 9.5
5: C1-S2-C5-S6 62°; S2-C5-S6-C7 86°; C5-S6-C7-O8 84°; C10-C11-C12-C13 67°; C11-C12-N15-N16 -175°, 11.2

**C=C[C@@H](OC/C=C\C(F)(F)F)C(=O)O**

1: C1-C2-C3-O4 -5°; C2-C3-O4-C5 -85°; C3-O4-C5-C6 -75°; O4-C5-C6-C7 128°; C6-C7-C8-F9 -61°; hydrogen bond O14-H···O4 1.90 Å, 0.0
2: C1-C2-C3-O4 -6°; C2-C3-O4-C5 -82°; C3-O4-C5-C6 -180°; O4-C5-C6-C7 -137°; C6-C7-C8-F9 -172°; hydrogen bond O14-H···O4 1.91 Å, 1.3
3: C1-C2-C3-O4 119°; C2-C3-O4-C5 -74°; C3-O4-C5-C6 175°; O4-C5-C6-C7 142°; C6-C7-C8-F9 168°; hydrogen bond O14-H···O4 1.89 Å, 2.8
4: C1-C2-C3-O4 132°; C2-C3-O4-C5 -159°; C3-O4-C5-C6 -74°; O4-C5-C6-C7 130°; C6-C7-C8-F9 59°, 3.3